## Bond strengths (calculated, gas phase, 298.15 K, from a machine-learned potential, ±0.019 eV)

### NCN=C=S

{"bond": "C-N", "radicals_formed": "[CH2]N + [N]=C=S", "bond_dissociation_enthalpy_ev": 3.007}
{"bond": "C-N", "radicals_formed": "amino radical ([NH2]) + [CH2]N=C=S", "bond_dissociation_enthalpy_ev": 3.435}
{"bond": "C-H", "radicals_formed": "N[CH]N=C=S + hydrogen atom ([H])", "bond_dissociation_enthalpy_ev": 3.719}
{"bond": "N-H", "radicals_formed": "[NH]CN=C=S + hydrogen atom ([H])", "bond_dissociation_enthalpy_ev": 4.468}

### C=C(C)CC(=S)SC

{"bond": "C-C", "radicals_formed": "[CH2]C(=C)C + CS[C]=S", "bond_dissociation_enthalpy_ev": 2.940}
{"bond": "C-S", "radicals_formed": "C=C(C)CC([S])=S + methyl radical ([CH3])", "bond_dissociation_enthalpy_ev": 2.953}
{"bond": "C-S", "radicals_formed": "C=C(C)C[C]=S + C[S]", "bond_dissociation_enthalpy_ev": 3.300}
{"bond": "C-H", "radicals_formed": "C=C(C)[CH]C(=S)SC + hydrogen atom ([H])", "bond_dissociation_enthalpy_ev": 3.481}
{"bond": "C-C", "radicals_formed": "C=[C]C + [CH2]C(=S)SC", "bond_dissociation_enthalpy_ev": 3.730}
{"bond": "C-H", "radicals_formed": "[CH2]C(=C)CC(=S)SC + hydrogen atom ([H])", "bond_dissociation_enthalpy_ev": 3.845}
{"bond": "C-H", "radicals_formed": "[CH2]SC(=S)CC(=C)C + hydrogen atom ([H])", "bond_dissociation_enthalpy_ev": 4.108}
{"bond": "C-C", "radicals_formed": "C=[C]CC(=S)SC + methyl radical ([CH3])", "bond_dissociation_enthalpy_ev": 4.380}
{"bond": "C-H", "radicals_formed": "[CH]=C(C)CC(=S)SC + hydrogen atom ([H])", "bond_dissociation_enthalpy_ev": 4.862}